Computed enthalpies of isomers (gas phase, 298.15 K)

C7H10F2O (±0.2 kcal/mol):

isomer	relative enthalpy (kcal/mol)
C=C(CO/C=C/C)C(F)F	0.0
C=C(CO/C=C\C)C(F)F	0.0

C5H6F2O2S (±0.2 kcal/mol):

isomer	relative enthalpy (kcal/mol)
O=C(S)/C=C\[C@H](O)C(F)F	1.0
O=C(S)/C=C/[C@H](O)C(F)F	0.0

C8H11NO2 (±0.5 kcal/mol):

isomer	relative enthalpy (kcal/mol)
N#C[C@H](O)CC(=O)CC1CC1	33.7
C[C@](N)(O)Oc1ccccc1	0.0
CO[C@H](CO)c1cccnc1	20.4
C=CC[C@H](CC#N)OC(C)=O	11.1

C5H4N2O2 (±0.4 kcal/mol):

isomer	relative enthalpy (kcal/mol)
C=C(/C=C\C#N)[N+](=O)[O-]	68.8
N#CC(O)(C#N)CC=O	8.3
N#CC[C@H]1C=C1[N+](=O)[O-]	109.3
N#CCC=C=C[N+](=O)[O-]	85.6
N#CCC(=O)[C@H](O)C#N	0.0
N#CC=C=CC[N+](=O)[O-]	83.1

C15H13ClO2 (±0.3 kcal/mol):

isomer	relative enthalpy (kcal/mol)
O[C@H](/C=C\Oc1ccccc1)c1ccc(Cl)cc1	0.0
O[C@H](/C=C/Oc1ccccc1)c1ccc(Cl)cc1	0.4

C5H9NO2S (±0.19 kcal/mol):

isomer	relative enthalpy (kcal/mol)
NC(=O)[C@H]1OCC[C@H]1S	0.2
NC(=O)[C@H]1OCC[C@@H]1S	0.0

C6H6F2OS (±0.5 kcal/mol):

isomer	relative enthalpy (kcal/mol)
C=C/C=C(/C(=O)S)C(F)F	0.0
C#CCOC(=S)CC(F)F	30.9
C=C/C=C(\S)C(=O)C(F)F	5.8
C#CCSC(=O)CC(F)F	16.8

C13H18N6O2S (±0.9 kcal/mol):

isomer	relative enthalpy (kcal/mol)
CC(=O)Nc1c(N)cn(C(=O)Nc2nncs2)c1C(C)(C)C	0.0
CCOc1cc([C@H](N)/N=N/c2cscn2)c(OC)cc1NN	75.2
Cc1ncnc(NC[C@H]2CCc3[nH]ncc3N2)c1S(C)(=O)=O	14.7
CC(C)CCCc1cnnnc1NS(=O)(=O)c1ncccn1	56.5
C[C@H](CS(N)(=O)=O)c1c(NCC2CC2)cnc2nncnc12	44.9